**Geometry and vibrations (calculated, isolated molecules, Å, at the energy minimum)**

COC(=O)[C@H]1[C@H](CN[C@@H]2CN[C@H]2OC)CCC[C@H]1C(N)=O, C14H25N3O4:

Harmonic vibrations (cm^-1): 24, 28, 38, 42, 51, 74, 102, 108, 118, 130, 153, 160, 178, 192, 198, 211, 237, 253, 283, 302, 311, 340, 358, 397, 404, 412, 432, 470, 488, 528, 579, 586, 604, 623, 633, 641, 686, 742, 763, 787, 806, 842, 861, 876, 892, 902, 942, 955, 972, 982, 993, 1001, 1018, 1032, 1036, 1046, 1083, 1087, 1101, 1110, 1126, 1146, 1154, 1158, 1172, 1184, 1185, 1193, 1207, 1218, 1228, 1234, 1238, 1245, 1275, 1283, 1289, 1305, 1319, 1329, 1346, 1355, 1371, 1373, 1380, 1385, 1389, 1393, 1396, 1411, 1419, 1428, 1470, 1479, 1489, 1496, 1496, 1503, 1506, 1508, 1510, 1515, 1527, 1528, 1635, 1752, 1771, 2965, 3014, 3017, 3020, 3024, 3032, 3053, 3060, 3062, 3066, 3071, 3074, 3080, 3089, 3091, 3099, 3108, 3112, 3146, 3149, 3179, 3529, 3543, 3566, 3702
Zero-point energy: 10.934 eV
Entropy at 298.15 K (vibrations below 60 cm^-1 counted as 60): 640.7 J/(mol K)
Rotational constants (GHz): 0.457, 0.200, 0.188

46
COC(=O)[C@H]1[C@H](CN[C@@H]2CN[C@H]2OC)CCC[C@H]1C(N)=O C14H25N3O4
C 3.011 0.597 1.987
O 1.869 0.077 1.296
C 2.056 -0.149 -0.015
O 3.117 0.058 -0.558
C 0.775 -0.629 -0.651
C -0.195 0.574 -0.725
C -1.649 0.126 -0.869
N -2.020 -0.871 0.129
C -1.944 -0.404 1.489
C -2.698 -1.211 2.554
N -3.051 0.065 3.217
C -2.794 0.799 1.974
O -2.262 2.082 2.096
C -1.100 2.177 2.905
C 0.205 1.541 -1.843
C 0.358 0.856 -3.198
C 1.355 -0.295 -3.120
C 0.930 -1.286 -2.033
C 1.762 -2.562 -1.985
N 3.111 -2.410 -2.079
O 1.233 -3.657 -1.906
H 3.320 1.542 1.547
H 3.836 -0.108 1.935
H 2.690 0.737 3.013
H 0.336 -1.361 0.029
H -0.124 1.114 0.220
H -1.822 -0.318 -1.850
H -2.267 1.033 -0.807
H -2.953 -1.212 -0.064
H -0.902 -0.273 1.779
H -3.552 -1.734 2.113
H -2.128 -1.903 3.169
H -3.990 0.135 3.584
H -3.680 0.927 1.342
H -0.905 3.238 3.029
H -0.236 1.711 2.424
H -1.262 1.712 3.877
H 1.159 2.007 -1.580
H -0.531 2.345 -1.900
H 0.686 1.584 -3.941
H -0.608 0.476 -3.540
H 2.348 0.100 -2.907
H 1.409 -0.818 -4.075
H -0.066 -1.657 -2.284
H 3.659 -3.237 -1.925
H 3.516 -1.517 -1.853

OCC[C@@H]1CC[C@H](c2ccco2)CC1, C12H18O2:

Harmonic vibrations (cm^-1): 33, 43, 52, 98, 102, 147, 198, 244, 256, 262, 345, 353, 365, 390, 457, 478, 485, 611, 619, 700, 745, 766, 786, 798, 813, 836, 863, 874, 900, 918, 944, 952, 986, 1006, 1023, 1036, 1044, 1077, 1080, 1097, 1101, 1107, 1157, 1173, 1183, 1210, 1219, 1240, 1248, 1262, 1280, 1300, 1314, 1322, 1328, 1333, 1364, 1372, 1384, 1390, 1395, 1414, 1423, 1460, 1488, 1492, 1501, 1505, 1513, 1533, 1553, 1642, 2996, 3008, 3018, 3022, 3028, 3037, 3040, 3042, 3047, 3069, 3076, 3085, 3088, 3098, 3254, 3265, 3289, 3858
Zero-point energy: 7.706 eV
Entropy at 298.15 K (vibrations below 60 cm^-1 counted as 60): 483.0 J/(mol K)
Rotational constants (GHz): 1.364, 0.335, 0.305

32
OCC[C@@H]1CC[C@H](c2ccco2)CC1 C12H18O2
O -0.831 3.966 -1.862
C 0.102 3.397 -0.951
C -0.620 2.323 -0.169
C 0.212 1.741 0.975
C 1.479 1.018 0.506
C 1.165 -0.273 -0.243
C 0.324 -1.221 0.620
C 0.012 -2.485 -0.098
C 0.287 -3.792 0.144
C -0.300 -4.540 -0.929
C -0.886 -3.629 -1.740
O -0.708 -2.370 -1.252
C -0.948 -0.518 1.105
C -0.619 0.783 1.832
H -0.377 4.625 -2.389
H 0.952 2.975 -1.495
H 0.486 4.161 -0.266
H -0.941 1.546 -0.863
H -1.528 2.768 0.244
H 0.518 2.578 1.611
H 2.092 1.672 -0.116
H 2.081 0.776 1.386
H 2.089 -0.773 -0.537
H 0.618 -0.056 -1.164
H 0.918 -1.501 1.496
H 0.838 -4.174 0.986
H -0.286 -5.606 -1.075
H -1.440 -3.704 -2.657
H -1.590 -0.321 0.244
H -1.504 -1.186 1.765
H -1.540 1.274 2.153
H -0.054 0.545 2.739

C=Cc1cccnc1OS(=O)(=O)O, C7H7NO4S:

Harmonic vibrations (cm^-1): 44, 74, 80, 126, 175, 213, 265, 311, 329, 412, 430, 462, 502, 535, 566, 568, 597, 649, 668, 745, 763, 803, 820, 828, 893, 920, 944, 965, 998, 1019, 1050, 1101, 1130, 1198, 1246, 1271, 1300, 1311, 1337, 1351, 1445, 1475, 1486, 1505, 1631, 1638, 1682, 3155, 3197, 3198, 3204, 3224, 3231, 3250
Zero-point energy: 3.863 eV
Entropy at 298.15 K (vibrations below 60 cm^-1 counted as 60): 441.1 J/(mol K)
Rotational constants (GHz): 1.245, 0.556, 0.418

20
C=Cc1cccnc1OS(=O)(=O)O C7H7NO4S
C -0.450 -2.299 -2.275
C -0.117 -1.110 -1.767
C -0.382 -0.702 -0.383
C -1.373 -1.266 0.415
C -1.568 -0.821 1.717
C -0.763 0.195 2.197
N 0.199 0.756 1.453
C 0.362 0.319 0.218
O 1.379 0.870 -0.528
S 1.717 2.443 -0.339
O 2.829 2.673 -1.167
O 0.500 3.148 -0.492
O 2.186 2.473 1.136
H -0.235 -2.536 -3.306
H -0.923 -3.069 -1.680
H 0.396 -0.387 -2.385
H -2.009 -2.037 0.003
H -2.338 -1.245 2.342
H -0.879 0.586 3.197
H 1.467 2.007 1.643

CS(=O)(=O)[C@]12CCC[C@H]1[C@@H](CCO)[C@@](F)(C=O)C2, C12H19FO4S:

Harmonic vibrations (cm^-1): 54, 64, 74, 76, 97, 113, 143, 168, 181, 186, 194, 218, 235, 252, 267, 282, 297, 318, 340, 348, 385, 402, 445, 488, 495, 516, 524, 548, 603, 618, 650, 730, 760, 790, 833, 863, 873, 890, 928, 939, 949, 958, 969, 972, 993, 1016, 1034, 1042, 1068, 1092, 1112, 1124, 1148, 1153, 1164, 1183, 1199, 1209, 1224, 1233, 1264, 1271, 1293, 1309, 1315, 1323, 1342, 1347, 1353, 1359, 1362, 1363, 1369, 1378, 1412, 1423, 1460, 1462, 1464, 1477, 1481, 1489, 1500, 1516, 1529, 1783, 2966, 3008, 3024, 3032, 3052, 3061, 3063, 3064, 3066, 3069, 3083, 3096, 3110, 3121, 3129, 3133, 3168, 3181, 3856
Zero-point energy: 8.366 eV
Entropy at 298.15 K (vibrations below 60 cm^-1 counted as 60): 568.6 J/(mol K)
Rotational constants (GHz): 0.502, 0.338, 0.300

37
CS(=O)(=O)[C@]12CCC[C@H]1[C@@H](CCO)[C@@](F)(C=O)C2 C12H19FO4S
C -0.790 3.804 -0.136
S 0.422 2.525 -0.314
O 0.619 2.311 -1.723
O 1.546 2.872 0.509
C -0.348 1.057 0.363
C -0.495 1.169 1.895
C 0.693 0.390 2.458
C 0.824 -0.783 1.490
C 0.647 -0.129 0.114
C 0.007 -0.956 -1.005
C 0.423 -2.417 -1.129
C 1.814 -2.599 -1.697
O 2.756 -2.093 -0.759
C -1.500 -0.732 -0.838
F -2.139 -0.964 -2.059
C -2.178 -1.706 0.109
O -2.480 -1.445 1.247
C -1.632 0.727 -0.424
H -1.690 3.537 -0.682
H -0.334 4.689 -0.575
H -0.996 3.970 0.916
H -1.428 0.685 2.181
H -0.524 2.201 2.243
H 0.532 0.077 3.488
H 1.589 1.009 2.419
H 0.029 -1.503 1.690
H 1.776 -1.304 1.555
H 1.619 0.240 -0.212
H 0.232 -0.450 -1.950
H -0.273 -2.924 -1.803
H 0.368 -2.922 -0.161
H 1.997 -3.660 -1.885
H 1.892 -2.063 -2.647
H 3.628 -2.130 -1.155
H -2.396 -2.691 -0.335
H -1.683 1.296 -1.353
H -2.529 0.912 0.163